Electron affinities of radicals (calculated, gas phase, 298.15 K, machine-learned potential, ±0.02 eV):

radical: anion, electron affinity (eV)
O=C[CH]NCS: O=C[CH-]NCS, 1.417
[O]N=C(CCl)Cc1ccccc1: [O-]N=C(CCl)Cc1ccccc1, 2.203
O=CCNC[S]: O=CCNC[S-], 2.398
[C]#CCC=CC(C)(C)C: [C-]#CCC=CC(C)(C)C, 2.963